**Calculated bond strengths of O=C(O)C1=CCCS1(=O)=O (isolated molecules, 298.15 K, ±0.02 eV)**

bond,radicals formed,bond dissociation enthalpy (eV)
C-O,O=[C]C1=CCCS1(=O)=O + [OH],4.725
C-C,O=[C]O + O=S1(=O)[C]=CCC1,4.639
O-H,[O]C(=O)C1=CCCS1(=O)=O + [H],4.846
C-H,O=C(O)C1=[C]CCS1(=O)=O + [H],4.928
C-H,O=C(O)C1=C[CH]CS1(=O)=O + [H],3.620
C-H,O=C(O)C1=CC[CH]S1(=O)=O + [H],4.351